Distorted molecules, computed positions (Å), relaxed positions (Å), forces (meV/Å, ±9) and work on the way back, half of force times distance (meV). Atoms in the order of the SMILES, hydrogens last

CC[C@@H](O)/C=C\[S@](C)=O

Positions:
C1 -2.618 -1.355 -0.566
C2 -1.851 -0.878 0.604
C3 -0.391 -0.817 0.146
O4 -0.345 0.073 -1.008
C5 0.427 -0.231 1.255
C6 1.648 0.281 1.210
S7 2.675 0.643 -0.137
C8 2.241 2.262 -0.527
O9 2.201 -0.327 -1.391
H10 -2.565 -2.330 -0.853
H11 -3.737 -1.480 -0.153
H12 -2.731 -0.829 -1.408
H13 -1.851 -1.452 1.448
H14 -2.231 0.176 0.794
H15 0.082 -1.751 -0.150
H16 0.748 0.086 -1.404
H17 0.168 -0.469 2.227
H18 1.985 0.563 1.973
H19 2.739 2.481 -1.372
H20 1.061 2.206 -0.733
H21 2.396 2.939 0.287

Relaxed positions:
C1 -2.745 -1.389 -0.561
C2 -1.843 -0.830 0.525
C3 -0.389 -0.749 0.082
O4 -0.326 0.119 -1.028
C5 0.476 -0.293 1.234
C6 1.673 0.300 1.207
S7 2.723 0.596 -0.195
C8 2.171 2.274 -0.532
O9 2.290 -0.236 -1.356
H10 -2.442 -2.401 -0.832
H11 -3.781 -1.428 -0.226
H12 -2.692 -0.772 -1.454
H13 -1.900 -1.453 1.421
H14 -2.166 0.174 0.808
H15 -0.057 -1.754 -0.211
H16 0.544 -0.028 -1.440
H17 0.063 -0.470 2.224
H18 2.165 0.582 2.131
H19 2.742 2.624 -1.389
H20 1.106 2.243 -0.748
H21 2.381 2.892 0.340

Forces:
C1 -5284 -1424 4391
C2 1513 2740 -3277
C3 493 2736 -764
O4 2856 -179 -448
C5 841 -1074 -1882
C6 -4902 -2801 -10360
S7 316 -4050 -2524
C8 -5487 -486 1285
O9 871 2948 2753
H10 1427 -2972 -639
H11 1706 691 -857
H12 289 2675 -2690
H13 -733 -1646 2160
H14 825 -1161 224
H15 -447 -537 172
H16 -3193 -949 1394
H17 -1099 -203 1980
H18 5417 3960 11167
H19 1736 1097 -2817
H20 2479 353 264
H21 377 281 468

Work:
C1 371
C2 201
C3 118
O4 27
C5 74
C6 -72
S7 176
C8 186
O9 221
H10 187
H11 12
H12 144
H13 -10
H14 30
H15 27
H16 355
H17 55
H18 1407
H19 105
H20 60
H21 3

Sum of the work: 3675 meV. Energy above the relaxed shape: 3684 meV

CO[C@@](O)(Cl)C[N+](=O)[O-]

Positions:
C1 -0.379 -2.414 -0.153
O2 0.556 -1.489 -0.401
C3 -0.098 -0.092 0.116
O4 -1.364 0.068 -0.366
Cl5 -0.145 -0.061 1.968
C6 0.885 0.991 -0.309
N7 0.500 2.340 0.196
O8 -0.684 2.658 0.113
O9 1.383 3.053 0.622
H10 -0.690 -2.506 0.885
H11 -1.248 -2.355 -0.801
H12 0.248 -3.253 -0.430
H13 -1.614 0.990 -0.202
H14 0.882 1.057 -1.395
H15 1.876 0.779 0.072

Relaxed positions:
C1 -0.379 -2.414 -0.153
O2 0.446 -1.256 -0.315
C3 -0.098 -0.092 0.116
O4 -1.364 0.068 -0.366
Cl5 -0.145 -0.061 1.968
C6 0.885 0.991 -0.309
N7 0.500 2.340 0.196
O8 -0.684 2.658 0.113
O9 1.383 3.053 0.622
H10 -0.690 -2.506 0.885
H11 -1.248 -2.355 -0.801
H12 0.248 -3.253 -0.430
H13 -1.614 0.990 -0.202
H14 0.882 1.057 -1.395
H15 1.876 0.779 0.072

Forces:
C1 -732 -3175 -265
O2 -609 7305 1489
C3 1142 -1404 -456
O4 776 -848 -45
Cl5 183 -389 -823
C6 98 -593 -126
N7 -67 26 43
O8 -26 -9 -2
O9 -7 -42 -23
H10 62 124 163
H11 -149 44 -66
H12 -811 -1191 147
H13 103 134 1
H14 24 10 -19
H15 13 10 -18

Work:
C1 0
O2 949
C3 0
O4 0
Cl5 0
C6 0
N7 0
O8 0
O9 0
H10 0
H11 0
H12 0
H13 0
H14 0
H15 0

Sum of the work: 949 meV. Energy above the relaxed shape: 1162 meV